Bonds broken and formed (calculated, gas phase, 298.15 K, bond dissociation enthalpies in kJ/mol, from a machine-learned potential, ±1.9 kJ/mol)

C#CCOCCN + methane (C) → methoxymethylacetylene (C#CCOC) + ethylamine (CCN)
Broken: O-C in C#CCOCCN 369.5, C-H in methane (C) 438.0
Formed: O-C in methoxymethylacetylene (C#CCOC) 355.0, C-H in ethylamine (CCN) 425.7
ΔH = 807.5 - 780.7 = 26.8 kJ/mol